# Bond strengths (calculated, gas phase, 298.15 K, ±0.5 kcal/mol)

## COc1ccc2cccc(NC(C)=O)c2c1

| bond | radicals formed | bond dissociation enthalpy (kcal/mol) |
| --- | --- | --- |
| C-O | [CH3] (methyl radical) + CC(=O)Nc1cccc2ccc([O])cc12 | 62.2 |
| C-N | COc1ccc2cccc([NH])c2c1 + C[C]=O (acetyl radical) | 77.2 |
| C-C | COc1ccc2cccc(N[C]=O)c2c1 + [CH3] (methyl radical) | 88.2 |
| N-H | COc1ccc2cccc([N]C(C)=O)c2c1 + [H] (hydrogen atom) | 90.4 |
| C-H | [CH2]Oc1ccc2cccc(NC(C)=O)c2c1 + [H] (hydrogen atom) | 98.3 |
| C-H | [CH2]C(=O)Nc1cccc2ccc(OC)cc12 + [H] (hydrogen atom) | 98.4 |
| C-O | C[O] (methoxy radical) + CC(=O)Nc1cccc2cc[c]cc12 | 103.0 |
| C-N | COc1ccc2ccc[c]c2c1 + CC([NH])=O | 108.7 |
| C-H | COc1[c]c2c(NC(C)=O)cccc2cc1 + [H] (hydrogen atom) | 111.0 |
| C-H | COc1c[c]c2cccc(NC(C)=O)c2c1 + [H] (hydrogen atom) | 113.3 |
| C-H | COc1ccc2[c]ccc(NC(C)=O)c2c1 + [H] (hydrogen atom) | 113.3 |
| C-H | COc1ccc2c[c]cc(NC(C)=O)c2c1 + [H] (hydrogen atom) | 113.5 |
| C-H | COc1ccc2cc[c]c(NC(C)=O)c2c1 + [H] (hydrogen atom) | 113.5 |
| C-H | COc1[c]cc2cccc(NC(C)=O)c2c1 + [H] (hydrogen atom) | 114.2 |

## OCC=C=CCCO

| bond | radicals formed | bond dissociation enthalpy (kcal/mol) |
| --- | --- | --- |
| C-C | [CH2]C=C=CCO + [CH2]O | 76.3 |
| C-C | [CH2]O + [CH]=C=CCCO | 77.2 |
| C-H | O[CH]C=C=CCCO + [H] (hydrogen atom) | 80.1 |
| C-C | [CH]=C=CCO + [CH2]CO | 82.1 |
| C-O | [OH] (hydroxyl radical) + [CH2]C=C=CCCO | 82.4 |
| C-H | OC[CH]C=C=CCO + [H] (hydrogen atom) | 87.1 |
| C-H | OCC=C=[C]CCO + [H] (hydrogen atom) | 88.4 |
| C-H | OC[C]=C=CCCO + [H] (hydrogen atom) | 91.3 |
| C-H | O[CH]CC=C=CCO + [H] (hydrogen atom) | 94.5 |
| C-O | [CH2]CC=C=CCO + [OH] (hydroxyl radical) | 96.6 |
| O-H | [O]CCC=C=CCO + [H] (hydrogen atom) | 105.3 |
| O-H | [O]CC=C=CCCO + [H] (hydrogen atom) | 105.7 |

## NCCC(O)Cc1ccccc1

| bond | radicals formed | bond dissociation enthalpy (kcal/mol) |
| --- | --- | --- |
| C-C | NCC[CH]O + [CH2]c1ccccc1 (benzyl radical) | 73.6 |
| C-C | [CH2]N + [CH2]C(O)Cc1ccccc1 | 85.6 |
| C-N | [NH2] (amino radical) + [CH2]CC(O)Cc1ccccc1 | 87.9 |
| C-C | [CH2]CN + O[CH]Cc1ccccc1 | 89.9 |
| C-H | NCC[C](O)Cc1ccccc1 + [H] (hydrogen atom) | 92.4 |
| C-H | N[CH]CC(O)Cc1ccccc1 + [H] (hydrogen atom) | 93.2 |
| C-H | NCCC(O)[CH]c1ccccc1 + [H] (hydrogen atom) | 94.1 |
| C-O | NCC[CH]Cc1ccccc1 + [OH] (hydroxyl radical) | 99.2 |
| N-H | [NH]CCC(O)Cc1ccccc1 + [H] (hydrogen atom) | 100.4 |
| C-H | NC[CH]C(O)Cc1ccccc1 + [H] (hydrogen atom) | 101.4 |
| C-C | [CH2]C(O)CCN + [c]1ccccc1 (phenyl radical) | 104.3 |
| O-H | NCCC([O])Cc1ccccc1 + [H] (hydrogen atom) | 108.4 |
| C-H | NCCC(O)Cc1c[c]ccc1 + [H] (hydrogen atom) | 112.4 |
| C-H | NCCC(O)Cc1[c]cccc1 + [H] (hydrogen atom) | 112.5 |
| C-H | NCCC(O)Cc1cc[c]cc1 + [H] (hydrogen atom) | 112.8 |